## Calculated conformers (gas phase, atoms numbered as in the SMILES, hydrogens last, from a machine-learned potential, ±0.4 kJ/mol)

### O=C(Nc1cnno1)C1CCCCCC1

| conformer | shape | relative energy (kJ/mol) |
| --- | --- | --- |
| 1 | O1-C2-N3-C4 3°; C2-N3-C4-C5 -3°; O1-C2-C9-C10 -103° | 0.0 |
| 2 | O1-C2-N3-C4 -1°; C2-N3-C4-C5 1°; O1-C2-C9-C10 -149° | 2.2 |
| 3 | O1-C2-N3-C4 0°; C2-N3-C4-C5 0°; O1-C2-C9-C10 -66° | 4.3 |
| 4 | O1-C2-N3-C4 1°; C2-N3-C4-C5 0°; O1-C2-C9-C10 141° | 12.9 |
| 5 | O1-C2-N3-C4 -3°; C2-N3-C4-C5 2°; O1-C2-C9-C10 -24° | 13.4 |

### O=C(Nc1cnno1)[C@H]1CCCCC[C@@H]1Cl

| conformer | shape | relative energy (kJ/mol) |
| --- | --- | --- |
| 1 | O1-C2-N3-C4 -2°; C2-N3-C4-C5 4°; O1-C2-C9-C10 -63° | 0.0 |
| 2 | O1-C2-N3-C4 0°; C2-N3-C4-C5 1°; O1-C2-C9-C10 -74° | 0.6 |
| 3 | O1-C2-N3-C4 -1°; C2-N3-C4-C5 0°; O1-C2-C9-C10 -2° | 1.3 |
| 4 | O1-C2-N3-C4 -3°; C2-N3-C4-C5 3°; O1-C2-C9-C10 -56° | 3.8 |
| 5 | O1-C2-N3-C4 -3°; C2-N3-C4-C5 3°; O1-C2-C9-C10 -61° | 5.0 |

### O=C(Nc1cnno1)c1ncon1

| conformer | shape | relative energy (kJ/mol) |
| --- | --- | --- |
| 1 | O1-C2-N3-C4 0°; C2-N3-C4-C5 0°; O1-C2-C9-N10 180° | 0.0 |
| 2 | O1-C2-N3-C4 0°; C2-N3-C4-C5 0°; O1-C2-C9-N10 0° | 2.5 |
| 3 | O1-C2-N3-C4 0°; C2-N3-C4-C5 180°; O1-C2-C9-N10 -180°; hydrogen bond N3-H···N10 2.20 Å | 22.9 |
| 4 | O1-C2-N3-C4 0°; C2-N3-C4-C5 -180°; O1-C2-C9-N10 0° | 25.0 |

### O=C(Nc1cnns1)c1ccc(F)nc1

| conformer | shape | relative energy (kJ/mol) |
| --- | --- | --- |
| 1 | O1-C2-N3-C4 0°; C2-N3-C4-C5 -179°; O1-C2-C9-C10 19° | 0.0 |
| 2 | O1-C2-N3-C4 1°; C2-N3-C4-C5 178°; O1-C2-C9-C10 157° | 3.9 |
| 3 | O1-C2-N3-C4 -1°; C2-N3-C4-C5 -3°; O1-C2-C9-C10 -20° | 10.5 |
| 4 | O1-C2-N3-C4 -1°; C2-N3-C4-C5 -4°; O1-C2-C9-C10 153° | 14.3 |
| 5 | O1-C2-N3-C4 -154°; C2-N3-C4-C5 29°; O1-C2-C9-C10 -142° | 28.7 |